**Bond dissociation enthalpy by substituent (calculated, gas phase, 298.15 K, from a machine-learned potential, ±0.02 eV)**

substituent	molecule	product	bond dissociation enthalpy (eV)
amino	C#CCCCCCN	C#C[CH]CCCCN + [H]	3.858
isopropyl	C#CCCCCCC(C)C	C#C[CH]CCCCC(C)C + [H]	3.875
acetyl	C#CCCCCCC(C)=O	C#C[CH]CCCCC(C)=O + [H]	3.880
methylsulfonyl	C#CCCCCCS(C)(=O)=O	C#C[CH]CCCCS(C)(=O)=O + [H]	3.881
acetamido	C#CCCCCCNC(C)=O	C#C[CH]CCCCNC(C)=O + [H]	3.848
aminomethyl	C#CCCCCCCN	C#C[CH]CCCCCN + [H]	3.832
tert-butyl	C#CCCCCCC(C)(C)C	C#C[CH]CCCCC(C)(C)C + [H]	3.864
carboxy	C#CCCCCCC(=O)O	C#C[CH]CCCCC(=O)O + [H]	3.881
mercapto	C#CCCCCCS	C#C[CH]CCCCS + [H]	3.878
formyl	C#CCCCCCC=O	C#C[CH]CCCCC=O + [H]	3.880
dimethylamino	C#CCCCCCN(C)C	C#C[CH]CCCCN(C)C + [H]	3.842
phenyl	C#CCCCCCc1ccccc1	C#C[CH]CCCCc1ccccc1 + [H]	3.878
hydroxy	C#CCCCCCO	C#C[CH]CCCCO + [H]	3.865
trifluoromethyl	C#CCCCCCC(F)(F)F	C#C[CH]CCCCC(F)(F)F + [H]	3.858
H	C#CCCCCC	C#C[CH]CCCC + [H]	3.861
hydroxymethyl	C#CCCCCCCO	C#C[CH]CCCCCO + [H]	3.860
ethynyl	C#CCCCCCC#C	C#C[CH]CCCCC#C + [H]	3.866
acetoxy	C#CCCCCCOC(C)=O	C#C[CH]CCCCOC(C)=O + [H]	3.853
bromo	C#CCCCCCBr	C#C[CH]CCCCBr + [H]	3.834
carbamoyl	C#CCCCCCC(N)=O	C#C[CH]CCCCC(N)=O + [H]	3.858

substituent	molecule	product	bond dissociation enthalpy (eV)
chloromethyl	ClCCCCc1ccc(Cl)cc1	ClC[CH]CCc1ccc(Cl)cc1 + [H]	4.241
2-thienyl	Clc1ccc(CCCc2cccs2)cc1	Clc1ccc(CC[CH]c2cccs2)cc1 + [H]	3.736
4-chlorophenyl	Clc1ccc(CCCc2ccc(Cl)cc2)cc1	Clc1ccc([CH]CCc2ccc(Cl)cc2)cc1 + [H]	3.779
chloro	ClCCCc1ccc(Cl)cc1	Cl[CH]CCc1ccc(Cl)cc1 + [H]	4.249
cyclopropyl	Clc1ccc(CCCC2CC2)cc1	Clc1ccc(CC[CH]C2CC2)cc1 + [H]	4.214
methylsulfinyl	CS(=O)CCCc1ccc(Cl)cc1	CS(=O)[CH]CCc1ccc(Cl)cc1 + [H]	4.282
H	CCCc1ccc(Cl)cc1	[CH2]CCc1ccc(Cl)cc1 + [H]	4.403
bromo	Clc1ccc(CCCBr)cc1	Clc1ccc(CC[CH]Br)cc1 + [H]	4.300

substituent	molecule	product	bond dissociation enthalpy (eV)
ethynyl	C#Cc1cccc(C(C)C)c1	C#Cc1[c]c(C(C)C)ccc1 + [H]	4.910
2-hydroxyethyl	CC(C)c1cccc(CCO)c1	CC(C)c1[c]c(CCO)ccc1 + [H]	4.851
chloro	CC(C)c1cccc(Cl)c1	CC(C)c1[c]c(Cl)ccc1 + [H]	4.931
amino	CC(C)c1cccc(N)c1	CC(C)c1[c]c(N)ccc1 + [H]	4.880
benzyl	CC(C)c1cccc(Cc2ccccc2)c1	CC(C)c1[c]c(Cc2ccccc2)ccc1 + [H]	4.857
hydroxy	CC(C)c1cccc(O)c1	CC(C)c1[c]c(O)ccc1 + [H]	4.886
cyclopropyl	CC(C)c1cccc(C2CC2)c1	CC(C)c1[c]c(C2CC2)ccc1 + [H]	4.851
allyl	C=CCc1cccc(C(C)C)c1	C=CCc1[c]c(C(C)C)ccc1 + [H]	4.856
carboxy	CC(C)c1cccc(C(=O)O)c1	CC(C)c1[c]c(C(=O)O)ccc1 + [H]	4.907
4-chlorophenyl	CC(C)c1cccc(-c2ccc(Cl)cc2)c1	CC(C)c1[c]c(-c2ccc(Cl)cc2)ccc1 + [H]	4.847
H	CC(C)c1ccccc1	CC(C)c1[c]cccc1 + [H]	4.852
mercapto	CC(C)c1cccc(S)c1	CC(C)c1[c]c(S)ccc1 + [H]	4.861